Conformers of CP(C)[C@@H]1C[C@H]2SCN[C@H]12 (calculated, gas phase, atoms numbered as in the SMILES, hydrogens last, ±0.004 eV)

conformer,shape,energy above the lowest (eV)
1,C1-P2-C4-C5 180°,0.000
2,C1-P2-C4-C5 173°,0.104
3,C1-P2-C4-C5 166°,0.138
4,C1-P2-C4-C5 -70°,0.139
5,C1-P2-C4-C5 69°,0.200